# Geometry and vibrations (calculated, isolated molecules, Å, at the energy minimum)

## CCc1c2ccccc2cc2ccccc12, C16H14

Vibrational wavenumbers, cm⁻¹: 70, 78, 102, 115, 216, 224, 232, 263, 334, 376, 393, 421, 425, 481, 499, 521, 556, 568, 610, 639, 651, 697, 741, 750, 764, 781, 801, 852, 853, 860, 866, 896, 928, 958, 973, 975, 992, 992, 1028, 1037, 1071, 1096, 1107, 1128, 1164, 1177, 1197, 1206, 1248, 1278, 1282, 1304, 1343, 1356, 1386, 1412, 1418, 1424, 1451, 1482, 1484, 1503, 1508, 1515, 1545, 1569, 1607, 1618, 1669, 1670, 3034, 3073, 3098, 3114, 3119, 3166, 3175, 3176, 3185, 3186, 3202, 3203, 3213, 3214
Zero-point energy: 157.1 kcal/mol
Entropy at 298.15 K (vibrations below 60 cm^-1 counted as 60): 457.3 J/(mol K)
Rotational constants (GHz): 0.944, 0.444, 0.310

30
CCc1c2ccccc2cc2ccccc12
C 1.907 -1.556 0.787
C -1.141 0.454 -0.127
C -0.563 -0.632 2.083
H 1.082 0.505 2.919
H -0.163 -1.608 2.351
H 4.234 -2.093 -1.622
C -0.257 -0.334 0.638
C -2.888 2.032 -1.710
C 0.320 0.231 -2.071
C -3.181 1.773 -0.344
H -1.640 -0.713 2.222
H -1.514 1.715 -3.305
H -2.586 0.842 1.454
H -4.079 2.184 0.096
C -1.753 1.525 -2.267
C 1.220 -0.523 -1.322
C 3.321 -1.731 -1.171
C 0.000 0.434 3.023
H -3.566 2.632 -2.300
H 1.740 -1.767 1.832
C 2.426 -1.012 -1.905
H -0.419 1.412 2.789
H -0.230 0.202 4.063
C -2.340 1.013 0.417
H 3.774 -2.561 0.780
H 2.616 -0.793 -2.948
C -0.847 0.733 -1.501
H 0.537 0.440 -3.111
C 3.056 -2.000 0.198
C 0.935 -0.804 0.054

## FC(F)(F)NC(=S)NCCl, C3H4ClF3N2S

Vibrational wavenumbers, cm⁻¹: 33, 54, 75, 94, 172, 197, 253, 338, 361, 413, 441, 533, 550, 594, 610, 656, 704, 809, 868, 904, 982, 1166, 1172, 1206, 1226, 1245, 1297, 1321, 1428, 1520, 1536, 1563, 3096, 3161, 3614, 3615
Zero-point energy: 54.1 kcal/mol
Entropy at 298.15 K (vibrations below 60 cm^-1 counted as 60): 432.7 J/(mol K)
Rotational constants (GHz): 1.213, 0.604, 0.435

14
FC(F)(F)NC(=S)NCCl
F -3.180 0.838 0.578
C -0.148 -0.389 -0.791
H 2.338 -1.530 -0.324
F -1.354 1.971 0.447
F -1.470 0.315 1.795
N 0.768 -0.227 0.174
N -1.467 -0.152 -0.425
H 0.499 -0.074 1.132
H 2.513 0.137 -0.911
Cl 3.083 -0.076 1.366
C -1.859 0.741 0.585
C 2.164 -0.483 -0.093
S 0.216 -0.874 -2.327
H -2.102 -0.200 -1.207

## C=CCCC(=N)c1ccc(C#N)cc1, C12H12N2

Vibrational wavenumbers, cm⁻¹: 19, 45, 70, 74, 104, 132, 166, 220, 258, 327, 340, 408, 416, 431, 468, 517, 546, 558, 623, 646, 654, 671, 746, 800, 833, 857, 867, 908, 921, 943, 978, 988, 1003, 1010, 1027, 1039, 1046, 1126, 1135, 1186, 1209, 1220, 1224, 1247, 1313, 1321, 1333, 1350, 1360, 1406, 1441, 1460, 1488, 1496, 1546, 1602, 1657, 1673, 1696, 2280, 3038, 3044, 3084, 3096, 3138, 3146, 3198, 3204, 3214, 3222, 3238, 3457
Zero-point energy: 132.3 kcal/mol
Entropy at 298.15 K (vibrations below 60 cm^-1 counted as 60): 479.5 J/(mol K)
Rotational constants (GHz): 1.392, 0.360, 0.347

26
C=CCCC(=N)c1ccc(C#N)cc1
H 1.730 1.058 -1.779
C 0.645 -3.828 2.389
C 1.488 -1.978 1.025
C 1.274 -0.984 0.080
H -1.648 -3.274 1.148
H 0.433 2.002 -2.488
C -0.835 -2.631 0.842
C -1.035 -1.642 -0.104
H -1.106 3.499 -0.883
H -1.078 1.914 1.736
H -2.434 2.986 1.082
C -0.236 0.234 -1.533
N 0.818 -4.655 3.182
N -1.265 0.086 -2.275
H -2.003 -1.498 -0.559
C 0.663 2.289 -0.357
C -0.705 2.847 -0.114
H 2.103 -0.354 -0.209
C 0.709 1.407 -1.615
C -1.446 2.569 0.957
H 1.379 3.103 -0.489
H -1.343 0.864 -2.928
H 2.464 -2.118 1.465
C 0.016 -0.808 -0.499
C 0.432 -2.803 1.409
H 0.980 1.717 0.515

## CC(C)[C@@H](C(C)(C)c1ccnc(N)n1)[Si](C)(C)C, C14H27N3Si

Vibrational wavenumbers, cm⁻¹: 32, 49, 58, 76, 127, 140, 157, 164, 172, 184, 187, 192, 206, 210, 221, 231, 236, 247, 251, 265, 281, 305, 311, 325, 340, 364, 378, 410, 419, 458, 476, 487, 508, 518, 584, 612, 636, 675, 685, 690, 701, 727, 741, 774, 786, 815, 838, 848, 854, 859, 864, 899, 927, 948, 956, 973, 976, 1004, 1006, 1010, 1032, 1077, 1105, 1128, 1143, 1172, 1202, 1211, 1228, 1236, 1268, 1286, 1289, 1296, 1298, 1328, 1368, 1374, 1381, 1396, 1404, 1419, 1421, 1460, 1462, 1464, 1470, 1470, 1474, 1480, 1488, 1496, 1498, 1504, 1505, 1510, 1515, 1518, 1529, 1605, 1624, 1645, 2995, 3004, 3025, 3025, 3026, 3032, 3033, 3040, 3042, 3096, 3099, 3102, 3102, 3104, 3108, 3112, 3118, 3120, 3126, 3132, 3134, 3137, 3138, 3169, 3238, 3608, 3738
Zero-point energy: 247.0 kcal/mol
Entropy at 298.15 K (vibrations below 60 cm^-1 counted as 60): 624.3 J/(mol K)
Rotational constants (GHz): 0.615, 0.244, 0.243

45
CC(C)[C@@H](C(C)(C)c1ccnc(N)n1)[Si](C)(C)C
H 0.864 -0.461 0.596
H -3.310 -0.649 1.438
H -2.808 0.763 0.514
C 2.130 2.204 1.247
H 1.037 2.177 -1.373
H 1.246 1.090 -2.743
H -1.498 -1.191 -3.098
C -0.836 -1.727 1.914
H 2.346 2.759 0.337
N 1.294 -1.759 -1.324
H 3.297 -3.088 -0.863
C 0.173 1.314 3.256
N 0.795 -3.616 -2.750
C -0.031 0.138 0.380
H -1.211 1.059 -2.798
C -0.621 -1.687 -2.719
C -0.272 -2.950 -3.177
C -1.287 0.912 -1.720
Si 0.331 1.692 1.423
C -0.006 0.283 -1.174
H 2.394 2.841 2.095
C 1.177 1.134 -1.655
C -2.486 0.043 1.263
H -0.505 -1.219 2.819
H -1.805 2.963 1.133
H 0.871 0.528 3.550
H -0.821 1.019 3.583
H -1.447 1.887 -1.263
C -0.742 3.180 1.033
N 2.608 -3.644 -1.335
H -0.568 3.558 0.024
H -0.877 -3.452 -3.923
H -2.317 0.586 2.193
H -0.499 3.987 1.728
H -1.678 -2.368 2.182
H -0.021 -2.363 1.566
H 2.932 -4.421 -1.882
H 2.790 1.335 1.274
C 0.211 -1.109 -1.763
H -1.535 -1.332 -0.037
H 2.115 0.774 -1.237
H -2.166 0.300 -1.524
C 1.528 -2.972 -1.830
C -1.240 -0.732 0.830
H 0.450 2.216 3.808

## C=C(C)[C@@H]1C(=O)N[C@@H]1c1ccc(C#N)cc1, C13H12N2O

Vibrational wavenumbers, cm⁻¹: 39, 44, 57, 80, 116, 134, 167, 179, 204, 228, 282, 310, 342, 408, 414, 439, 465, 500, 532, 550, 552, 596, 650, 679, 698, 723, 748, 800, 824, 854, 860, 915, 934, 939, 959, 977, 993, 1016, 1033, 1040, 1058, 1080, 1130, 1152, 1187, 1199, 1221, 1235, 1253, 1281, 1310, 1330, 1363, 1385, 1398, 1417, 1450, 1454, 1488, 1502, 1548, 1614, 1661, 1701, 1855, 2280, 3028, 3056, 3069, 3089, 3130, 3148, 3178, 3201, 3210, 3214, 3240, 3612
Zero-point energy: 138.7 kcal/mol
Entropy at 298.15 K (vibrations below 60 cm^-1 counted as 60): 505.1 J/(mol K)
Rotational constants (GHz): 1.147, 0.302, 0.286

28
C=C(C)[C@@H]1C(=O)N[C@@H]1c1ccc(C#N)cc1
C 0.120 -0.417 -0.972
C -1.086 -0.871 -0.436
H 1.231 2.735 -0.274
C 0.343 2.105 -0.190
C 0.315 1.022 -1.344
H 1.600 0.065 1.298
C 0.152 1.652 1.224
C 1.331 0.968 1.849
N -0.868 1.715 -1.848
H -1.911 -0.183 -0.323
H -2.161 -2.548 0.366
N -0.419 -5.560 0.516
C -0.989 1.868 1.881
H 2.111 -0.971 -1.552
H 2.203 1.625 1.837
C 1.045 -2.641 -0.747
H 1.122 0.691 2.880
O -1.534 3.708 -0.789
C -1.230 -2.195 -0.052
C -0.162 -3.082 -0.202
C 1.176 -1.314 -1.128
H -1.101 1.542 2.906
H -1.815 2.396 1.426
H -1.353 1.636 -2.727
H 1.863 -3.335 -0.869
C -0.306 -4.453 0.195
H 1.178 1.117 -2.004
C -0.856 2.726 -0.924

## C=C[C@@H](CCl)N/C=C/Cc1ccccc1, C13H16ClN

Vibrational wavenumbers, cm⁻¹: 16, 23, 29, 60, 74, 104, 136, 177, 194, 236, 277, 299, 318, 328, 408, 411, 420, 493, 521, 579, 600, 629, 644, 709, 726, 764, 781, 796, 835, 847, 859, 916, 929, 934, 946, 968, 987, 1003, 1018, 1019, 1049, 1065, 1092, 1103, 1113, 1149, 1171, 1197, 1198, 1209, 1226, 1250, 1279, 1300, 1308, 1333, 1337, 1345, 1365, 1368, 1380, 1456, 1479, 1480, 1490, 1520, 1531, 1632, 1652, 1687, 1721, 2977, 3025, 3068, 3096, 3141, 3158, 3165, 3168, 3170, 3170, 3184, 3185, 3192, 3205, 3239, 3568
Zero-point energy: 163.3 kcal/mol
Entropy at 298.15 K (vibrations below 60 cm^-1 counted as 60): 522.1 J/(mol K)
Rotational constants (GHz): 1.274, 0.196, 0.185

31
C=C[C@@H](CCl)N/C=C/Cc1ccccc1
C 0.533 -3.810 -2.031
C -0.873 4.116 1.195
H -2.105 0.409 1.933
H 1.610 -1.088 -1.934
H -0.991 -0.379 -0.245
N 0.664 -2.550 0.030
C 0.878 1.981 1.474
Cl -0.017 -5.294 -1.194
C 0.579 -1.375 -2.105
H 0.534 -1.841 1.976
C -1.019 0.359 1.838
H 2.438 3.416 1.158
C -0.635 -0.602 0.752
H -1.006 -2.535 -1.264
H 0.747 -3.483 0.405
C -1.362 2.835 1.440
H -1.204 -1.014 -3.166
C 0.169 -1.649 0.973
H 0.878 5.323 0.904
H -2.429 2.673 1.520
H -0.634 -0.006 2.794
H -1.561 4.942 1.083
C 0.092 -2.551 -1.299
C -0.495 1.755 1.584
C -0.168 -0.741 -3.006
C 1.371 3.257 1.236
H 1.617 -3.864 -2.090
H 0.105 -3.831 -3.028
C 0.496 4.331 1.094
H 0.229 0.071 -3.596
H 1.560 1.145 1.567